Relaxed molecules: computed positions (Å); atoms in the order of the SMILES, hydrogens last

atom x y z
O1 1.71 -0.65 -0.37
B2 0.79 -0.48 0.62
O3 1.17 -0.73 1.90
C4 -0.71 -0.02 0.39
C5 -0.98 0.87 -0.80
Cl6 -0.64 0.04 -2.36
H7 1.34 -0.52 -1.25
H8 2.08 -1.04 1.94
H9 -1.34 -0.91 0.31
H10 -1.04 0.50 1.29
H11 -0.36 1.76 -0.81
H12 -2.02 1.17 -0.86

Bonds of each atom but hydrogen, with their lengths:
O1: B2 1.36, H7 0.96
B2: O1 1.36, O3 1.36, C4 1.59
O3: B2 1.36, H8 0.96
C4: B2 1.59, C5 1.51, H9 1.09, H10 1.09
C5: C4 1.51, Cl6 1.80, H11 1.08, H12 1.08
Cl6: C5 1.80

SMILES: OB(O)CCCl

---

atom x y z
N1 1.98 -1.43 1.22
C2 1.36 -0.67 0.61
C3 0.53 0.30 -0.12
C4 0.11 1.42 0.84
N5 -0.67 0.88 1.94
C6 -0.67 -0.40 -0.76
C7 -0.27 -1.44 -1.76
F8 0.45 -0.84 -2.79
H9 1.15 0.73 -0.91
H10 -0.51 2.12 0.28
H11 1.01 1.97 1.15
H12 -1.09 1.63 2.47
H13 -0.07 0.36 2.58
H14 -1.27 -0.86 0.02
H15 -1.28 0.36 -1.25
H16 0.37 -2.21 -1.32
H17 -1.14 -1.92 -2.21

Bonds of each atom but hydrogen, with their lengths:
N1: C2 1.16
C2: N1 1.16, C3 1.47
C3: C2 1.47, C4 1.53, C6 1.53, H9 1.09
C4: C3 1.53, N5 1.45, H10 1.09, H11 1.10
N5: C4 1.45, H12 1.01, H13 1.02
C6: C3 1.53, C7 1.50, H14 1.09, H15 1.09
C7: C6 1.50, F8 1.39, H16 1.09, H17 1.09
F8: C7 1.39

Triple bond: N1#C2

C3 [C@H]: H9, C4, C6 anticlockwise seen from C2

SMILES: N#C[C@H](CN)CCF

---

atom x y z
C1 -0.07 -1.00 -1.75
C2 0.69 -0.99 -0.66
C3 1.41 0.22 -0.23
C4 0.90 1.25 0.46
S5 -0.73 1.31 1.12
C6 -1.74 1.90 -0.21
O7 -0.71 2.31 2.14
O8 -1.18 -0.02 1.43
C9 0.94 -2.24 0.16
O10 0.86 -2.02 1.54
H11 -0.19 -0.13 -2.37
H12 -0.58 -1.91 -2.06
H13 2.47 0.27 -0.47
H14 1.49 2.11 0.74
H15 -1.74 1.16 -1.00
H16 -1.35 2.86 -0.54
H17 -2.73 2.02 0.21
H18 1.96 -2.59 -0.03
H19 0.25 -3.02 -0.18
H20 0.06 -1.50 1.72

Bonds of each atom but hydrogen, with their lengths:
C1: C2 1.33, H11 1.08, H12 1.09
C2: C1 1.33, C3 1.47, C9 1.52
C3: C2 1.47, C4 1.34, H13 1.09
C4: C3 1.34, S5 1.76, H14 1.08
S5: C4 1.76, C6 1.77, O7 1.43, O8 1.44
C6: S5 1.77, H15 1.08, H16 1.09, H17 1.08
O7: S5 1.43
O8: S5 1.44
C9: C2 1.52, O10 1.40, H18 1.09, H19 1.10
O10: C9 1.40, H20 0.97

Double bonds: C1=C2, C3=C4, S5=O7, S5=O8

C3=C4 Z: C2 and S5 on the same side

SMILES: C=C(/C=C\S(C)(=O)=O)CO